Conformers of C=C[C@@H]([SiH3])S/C=C/OC, computed (isolated molecules, atoms numbered as in the SMILES, hydrogens last, ±0.4 kJ/mol):

conformer: shape | energy above the lowest (kJ/mol)
- 1: C1-C2-C3-Si4 119°; C2-C3-S5-C6 62°; C3-S5-C6-C7 113°; C6-C7-O8-C9 2° | 0.00
- 2: C1-C2-C3-Si4 -17°; C2-C3-S5-C6 -59°; C3-S5-C6-C7 -112°; C6-C7-O8-C9 -1° | 3.78
- 3: C1-C2-C3-Si4 109°; C2-C3-S5-C6 -63°; C3-S5-C6-C7 108°; C6-C7-O8-C9 1° | 5.16
- 4: C1-C2-C3-Si4 114°; C2-C3-S5-C6 172°; C3-S5-C6-C7 -107°; C6-C7-O8-C9 -1° | 6.69